Computed vibrations of N#Cc1snnc1S(=O)(=O)Nc1cc(F)c(C#N)c(S(N)(=O)=O)c1, C10H5FN6O4S3 (isolated molecules, harmonic):

Frequencies (harmonic, cm-1): 24, 29, 58, 78, 84, 85, 99, 121, 126, 141, 150, 182, 188, 229, 237, 268, 274, 291, 297, 309, 319, 356, 370, 376, 404, 448, 459, 477, 480, 498, 510, 515, 525, 537, 567, 577, 582, 600, 608, 636, 642, 659, 676, 707, 747, 762, 819, 872, 894, 898, 934, 938, 961, 1021, 1104, 1154, 1166, 1192, 1205, 1211, 1230, 1281, 1290, 1299, 1336, 1364, 1428, 1447, 1481, 1492, 1505, 1596, 1621, 1658, 2285, 2290, 3217, 3239, 3491, 3577, 3624
Zero-point energy: 4.552 eV
Entropy at 298.15 K (vibrations below 60 cm^-1 counted as 60): 637.5 J/(mol K)
Rotational constants (GHz): 0.315, 0.172, 0.127